## Enthalpies of isomers (computed, isolated molecules, 298.15 K)

### C11H15N3O2S2 (±0.012 eV)

isomer: ΔH relative to the lowest isomer listed (eV)
- O=C(Nc1cocn1)N[C@@H]1CCC[C@@H]2SCS[C@@H]21: 0.000
- O=C(Nc1cocn1)N[C@@H]1CCC[C@H]2SCS[C@@H]12: 0.001
- O=C(Nc1cocn1)N[C@@H]1CCC[C@H]2SCS[C@H]12: 0.023
- O=C(Nc1cocn1)N[C@@H]1CCC[C@@H]2SCS[C@H]21: 0.035

### C8H15NO2 (±0.009 eV)

- C=CO[C@@H](/C=C/N(C)C)OC: 0.000
- C=CO[C@@H](/C=C\N(C)C)OC: 0.182

### C11H10N4S2 (±0.03 eV)

- c1nsc(CCCc2ccnc3ncsc23)n1: 0.000
- S[C@@H]1Nc2scnc2[C@H]1/N=C/c1ccccn1: 1.481
- C#CN(c1cccnn1)[C@@H](SC)c1nccs1: 3.803

### C10H7NO2 (±0.02 eV)

- O=Cc1ccc2ccc(O)nc2c1: 0.000
- O=Cc1ccc2ccc(O)cc2n1: 0.379
- O=Cc1ccc2c(C=O)c[nH]c2c1: 0.490
- O=Cc1coc(-c2ccccc2)n1: 0.905
- N#Cc1cc2ccc(CO)cc2o1: 1.248
- C=C/C=C(/C(=O)C#N)c1ccco1: 2.655